# Bond lengths and angles of CC(=O)NC[Si](C)(C)C (calculated, gas phase, atoms numbered as in the SMILES, hydrogens last)

bond: length (Å)
C1-C2: 1.510
C2=O3: 1.221
C2-N4: 1.356
N4-C5: 1.459
C5-Si6: 1.890
Si6-C7: 1.871
Si6-C8: 1.862
Si6-C9: 1.867

angle: value (degrees)
C1-C2-O3: 122.0
C1-C2-N4: 115.6
O3-C2-N4: 122.4
C2-N4-C5: 121.9
N4-C5-Si6: 112.8
C5-Si6-C7: 108.2
C5-Si6-C8: 108.9
C5-Si6-C9: 108.2
C7-Si6-C8: 110.1
C7-Si6-C9: 110.1
C8-Si6-C9: 111.2